Calculated positions (Å), molecules relaxed and distorted. Atoms in the order of the SMILES, hydrogens last

CN(C)CNC(=O)CN:

10.9 kcal/mol higher:
C1: at (-0.999, -1.295, 1.920)
N2: at (-1.665, -0.819, 0.752)
C3: at (-1.450, -1.730, -0.378)
C4: at (-1.443, 0.566, 0.379)
N5: at (-0.012, 0.868, 0.032)
C6: at (0.422, 0.954, -1.210)
O7: at (-0.337, 0.892, -2.182)
C8: at (1.865, 1.356, -1.363)
N9: at (2.602, 1.116, -0.146)
H10: at (0.129, -1.329, 1.728)
H11: at (-1.163, -0.599, 2.747)
H12: at (-1.291, -2.284, 2.146)
H13: at (-0.398, -1.742, -0.689)
H14: at (-1.817, -2.691, -0.131)
H15: at (-2.062, -1.352, -1.291)
H16: at (-2.031, 0.870, -0.425)
H17: at (-1.680, 1.159, 1.263)
H18: at (0.675, 1.024, 0.778)
H19: at (1.858, 2.382, -1.591)
H20: at (2.205, 0.804, -2.235)
H21: at (3.473, 1.712, -0.127)
H22: at (2.929, 0.170, -0.056)

Relaxed:
C1: at (-0.959, -1.283, 1.896)
N2: at (-1.688, -0.822, 0.731)
C3: at (-1.460, -1.696, -0.406)
C4: at (-1.410, 0.560, 0.422)
N5: at (-0.029, 0.861, 0.078)
C6: at (0.393, 0.995, -1.199)
O7: at (-0.324, 0.879, -2.179)
C8: at (1.866, 1.343, -1.351)
N9: at (2.637, 1.119, -0.130)
H10: at (0.127, -1.328, 1.730)
H11: at (-1.155, -0.622, 2.739)
H12: at (-1.298, -2.284, 2.160)
H13: at (-0.399, -1.760, -0.684)
H14: at (-1.808, -2.698, -0.160)
H15: at (-2.012, -1.329, -1.268)
H16: at (-2.015, 0.857, -0.430)
H17: at (-1.681, 1.163, 1.288)
H18: at (0.676, 1.001, 0.784)
H19: at (1.902, 2.404, -1.599)
H20: at (2.226, 0.797, -2.225)
H21: at (3.469, 1.689, -0.124)
H22: at (2.941, 0.156, -0.074)

C=C(C)C1=C[C@@H]1P(C)C:

57.4 kcal/mol higher:
C1: at (0.825, -1.850, 1.817)
C2: at (1.198, -1.683, 0.679)
C3: at (2.450, -2.468, 0.422)
C4: at (0.679, -0.906, -0.417)
C5: at (0.712, -0.509, -1.651)
C6: at (-0.410, 0.060, -0.809)
P7: at (-0.355, 1.803, -0.258)
C8: at (-1.402, 2.546, -1.574)
C9: at (-1.617, 1.730, 1.078)
H10: at (0.918, -2.249, 2.696)
H11: at (-0.343, -1.090, 1.988)
H12: at (3.266, -1.801, 0.147)
H13: at (2.303, -3.161, -0.406)
H14: at (2.743, -3.033, 1.304)
H15: at (1.153, -0.517, -2.629)
H16: at (-1.416, -0.341, -0.962)
H17: at (-0.856, 2.542, -2.517)
H18: at (-2.338, 1.999, -1.705)
H19: at (-1.631, 3.581, -1.322)
H20: at (-2.516, 1.199, 0.758)
H21: at (-1.199, 1.231, 1.951)
H22: at (-1.894, 2.742, 1.372)

Relaxed:
C1: at (0.556, -1.674, 1.856)
C2: at (1.198, -1.683, 0.679)
C3: at (2.450, -2.468, 0.422)
C4: at (0.679, -0.906, -0.417)
C5: at (0.712, -0.509, -1.651)
C6: at (-0.410, 0.060, -0.809)
P7: at (-0.355, 1.803, -0.258)
C8: at (-1.402, 2.546, -1.574)
C9: at (-1.617, 1.730, 1.078)
H10: at (0.918, -2.249, 2.696)
H11: at (-0.343, -1.090, 1.988)
H12: at (3.266, -1.801, 0.147)
H13: at (2.303, -3.161, -0.406)
H14: at (2.743, -3.033, 1.304)
H15: at (1.153, -0.517, -2.629)
H16: at (-1.416, -0.341, -0.962)
H17: at (-0.856, 2.542, -2.517)
H18: at (-2.338, 1.999, -1.705)
H19: at (-1.631, 3.581, -1.322)
H20: at (-2.516, 1.199, 0.758)
H21: at (-1.199, 1.231, 1.951)
H22: at (-1.894, 2.742, 1.372)

CC(=O)NC/C(O)=C\C(C)(C)C:

Relaxed:
C1: at (-1.460, 1.226, 3.985)
C2: at (-0.286, 1.108, 3.054)
O3: at (0.705, 1.823, 3.172)
N4: at (-0.368, 0.162, 2.094)
C5: at (0.728, -0.087, 1.165)
C6: at (0.796, 0.916, 0.049)
O7: at (1.139, 2.175, 0.449)
C8: at (0.570, 0.686, -1.250)
C9: at (0.188, -0.607, -1.947)
C10: at (-0.042, -0.275, -3.424)
C11: at (-1.116, -1.202, -1.402)
C12: at (1.310, -1.649, -1.871)
H13: at (-1.781, 2.264, 4.007)
H14: at (-2.295, 0.591, 3.701)
H15: at (-1.130, 0.957, 4.987)
H16: at (-1.240, -0.316, 1.954)
H17: at (1.654, -0.041, 1.739)
H18: at (0.616, -1.093, 0.781)
H19: at (1.183, 2.196, 1.420)
H20: at (0.689, 1.556, -1.889)
H21: at (-0.843, 0.456, -3.535)
H22: at (-0.318, -1.173, -3.979)
H23: at (0.861, 0.140, -3.871)
H24: at (-1.921, -0.468, -1.456)
H25: at (-1.406, -2.074, -1.990)
H26: at (-1.024, -1.526, -0.365)
H27: at (1.518, -1.959, -0.848)
H28: at (2.231, -1.245, -2.288)
H29: at (1.038, -2.540, -2.441)

50.3 kcal/mol higher:
C1: at (-1.501, 1.248, 3.941)
C2: at (-0.253, 1.133, 3.093)
O3: at (0.813, 1.826, 3.152)
N4: at (-0.348, 0.190, 2.006)
C5: at (0.700, -0.061, 1.218)
C6: at (0.810, 0.982, 0.051)
O7: at (1.117, 2.229, 0.462)
C8: at (0.670, 0.714, -1.265)
C9: at (0.252, -0.563, -1.955)
C10: at (-0.148, -0.353, -3.403)
C11: at (-1.053, -1.219, -1.457)
C12: at (1.313, -1.613, -1.891)
H13: at (-1.814, 2.312, 4.037)
H14: at (-2.254, 0.609, 3.662)
H15: at (-1.212, 0.956, 5.034)
H16: at (-1.271, -0.349, 1.933)
H17: at (1.655, -0.058, 1.754)
H18: at (0.661, -1.114, 0.774)
H19: at (1.175, 2.226, 1.396)
H20: at (0.722, 1.616, -1.921)
H21: at (-0.890, 0.495, -3.573)
H22: at (-0.353, -1.236, -3.932)
H23: at (0.809, 0.184, -3.917)
H24: at (-1.923, -0.445, -1.444)
H25: at (-1.407, -2.007, -1.934)
H26: at (-1.000, -1.497, -0.335)
H27: at (1.532, -2.000, -0.839)
H28: at (2.302, -1.267, -2.350)
H29: at (1.039, -2.455, -2.414)

CC(=O)N[C@H]1C=C[C@@H](c2ccc(F)cc2)C=C1:

Relaxed:
C1: at (-2.965, -2.577, 2.793)
C2: at (-1.478, -2.595, 2.537)
O3: at (-0.687, -3.055, 3.342)
N4: at (-1.078, -2.072, 1.345)
C5: at (0.338, -1.913, 1.025)
C6: at (0.515, -1.972, -0.461)
C7: at (1.109, -1.013, -1.171)
C8: at (1.670, 0.249, -0.580)
C9: at (1.073, 1.463, -1.268)
C10: at (-0.278, 1.771, -1.102)
C11: at (-0.849, 2.860, -1.744)
C12: at (-0.047, 3.642, -2.558)
F13: at (-0.596, 4.695, -3.187)
C14: at (1.295, 3.375, -2.745)
C15: at (1.847, 2.277, -2.091)
C16: at (1.470, 0.311, 0.907)
C17: at (0.884, -0.648, 1.621)
H18: at (-3.164, -1.893, 3.615)
H19: at (-3.272, -3.572, 3.106)
H20: at (-3.544, -2.273, 1.925)
H21: at (-1.746, -1.576, 0.782)
H22: at (0.828, -2.768, 1.494)
H23: at (0.125, -2.853, -0.957)
H24: at (1.198, -1.120, -2.245)
H25: at (2.747, 0.271, -0.782)
H26: at (-0.886, 1.149, -0.458)
H27: at (-1.893, 3.109, -1.623)
H28: at (1.885, 4.013, -3.385)
H29: at (2.898, 2.054, -2.227)
H30: at (1.827, 1.207, 1.402)
H31: at (0.770, -0.547, 2.693)

20.2 kcal/mol higher:
C1: at (-2.974, -2.565, 2.826)
C2: at (-1.483, -2.624, 2.516)
O3: at (-0.685, -3.101, 3.342)
N4: at (-1.092, -2.093, 1.363)
C5: at (0.336, -1.869, 1.025)
C6: at (0.499, -1.967, -0.486)
C7: at (1.093, -1.046, -1.159)
C8: at (1.655, 0.275, -0.605)
C9: at (1.064, 1.439, -1.237)
C10: at (-0.295, 1.765, -1.166)
C11: at (-0.825, 2.835, -1.767)
C12: at (-0.061, 3.638, -2.546)
F13: at (-0.582, 4.675, -3.154)
C14: at (1.285, 3.378, -2.765)
C15: at (1.868, 2.263, -2.040)
C16: at (1.490, 0.334, 0.940)
C17: at (0.899, -0.621, 1.617)
H18: at (-3.147, -1.880, 3.602)
H19: at (-3.281, -3.558, 3.074)
H20: at (-3.553, -2.261, 1.905)
H21: at (-1.747, -1.572, 0.757)
H22: at (0.798, -2.771, 1.515)
H23: at (0.129, -2.878, -0.964)
H24: at (1.192, -1.105, -2.221)
H25: at (2.748, 0.239, -0.766)
H26: at (-0.910, 1.160, -0.470)
H27: at (-1.922, 3.111, -1.589)
H28: at (1.885, 3.976, -3.366)
H29: at (2.867, 2.017, -2.212)
H30: at (1.831, 1.206, 1.391)
H31: at (0.798, -0.539, 2.672)